Conformers, calculated (isolated molecules, atoms numbered as in the SMILES, hydrogens last, ±0.1 kcal/mol):

**C[Si](C)(C)C/C=C/Cc1ccccc1**

conformer: shape | relative energy (kcal/mol)
1: C1-Si2-C5-C6 53°; Si2-C5-C6-C7 99°; C6-C7-C8-C9 114°; C7-C8-C9-C10 113° | 0.00
2: C1-Si2-C5-C6 -62°; Si2-C5-C6-C7 101°; C6-C7-C8-C9 113°; C7-C8-C9-C10 -74° | 0.09
3: C1-Si2-C5-C6 174°; Si2-C5-C6-C7 106°; C6-C7-C8-C9 7°; C7-C8-C9-C10 83° | 0.26
4: C1-Si2-C5-C6 -178°; Si2-C5-C6-C7 -102°; C6-C7-C8-C9 120°; C7-C8-C9-C10 -58° | 0.63

**C[Si](C)(C)C/C=C\Cc1ccccc1**

1: C1-Si2-C5-C6 55°; Si2-C5-C6-C7 -115°; C6-C7-C8-C9 79°; C7-C8-C9-C10 55° | 0.00
2: C1-Si2-C5-C6 -54°; Si2-C5-C6-C7 -96°; C6-C7-C8-C9 -113°; C7-C8-C9-C10 -133° | 0.08
3: C1-Si2-C5-C6 -63°; Si2-C5-C6-C7 103°; C6-C7-C8-C9 -146°; C7-C8-C9-C10 89° | 0.60
4: C1-Si2-C5-C6 178°; Si2-C5-C6-C7 110°; C6-C7-C8-C9 -138°; C7-C8-C9-C10 84° | 0.63

**O=C(CBr)OCC1CCC1**

1: O1-C2-C3-Br4 96°; O1-C2-O5-C6 -6°; C2-O5-C6-C7 -81°; O5-C6-C7-C8 -65° | 0.00
2: O1-C2-C3-Br4 -95°; O1-C2-O5-C6 6°; C2-O5-C6-C7 95°; O5-C6-C7-C8 -177° | 0.16
3: O1-C2-C3-Br4 -103°; O1-C2-O5-C6 3°; C2-O5-C6-C7 178°; O5-C6-C7-C8 -54° | 0.18
4: O1-C2-C3-Br4 -99°; O1-C2-O5-C6 3°; C2-O5-C6-C7 177°; O5-C6-C7-C8 -69° | 0.30
5: O1-C2-C3-Br4 99°; O1-C2-O5-C6 -3°; C2-O5-C6-C7 180°; O5-C6-C7-C8 -69° | 0.35

**COC(C[C@@H]1CO1)(OC)C(N)=O**

1: C1-O2-C3-C4 -172°; O2-C3-C4-C5 -177°; C3-C4-C5-C6 155°; O2-C3-O8-C9 60°; O2-C3-C10-N11 121° | 0.00
2: C1-O2-C3-C4 171°; O2-C3-C4-C5 170°; C3-C4-C5-C6 140°; O2-C3-O8-C9 -56°; O2-C3-C10-N11 -126° | 1.36
3: C1-O2-C3-C4 176°; O2-C3-C4-C5 -65°; C3-C4-C5-C6 -98°; O2-C3-O8-C9 -61°; O2-C3-C10-N11 -148° | 1.42
4: C1-O2-C3-C4 -175°; O2-C3-C4-C5 62°; C3-C4-C5-C6 -91°; O2-C3-O8-C9 60°; O2-C3-C10-N11 142° | 1.74
5: C1-O2-C3-C4 170°; O2-C3-C4-C5 -176°; C3-C4-C5-C6 -90°; O2-C3-O8-C9 -52°; O2-C3-C10-N11 -121° | 1.94

**CSC/C(=N\O)C1CC1**

1: C1-S2-C3-C4 64°; S2-C3-C4-N5 -105°; C4-N5-O6-H15 -179°; C3-C4-C7-C8 107° | 0.00
2: C1-S2-C3-C4 82°; S2-C3-C4-N5 89°; C4-N5-O6-H15 179°; C3-C4-C7-C8 178° | 2.00
3: C1-S2-C3-C4 -176°; S2-C3-C4-N5 110°; C4-N5-O6-H15 180°; C3-C4-C7-C8 109° | 2.58

**O=C[C@@H]1CCC[C@@H](N[N+](=O)[O-])C1**

1: O1-C2-C3-C4 132°; C6-C7-N8-N9 -86°; C7-N8-N9-O10 24°; C2 on C3 axial; N8 on C7 equatorial | 0.00
2: O1-C2-C3-C4 127°; C6-C7-N8-N9 78°; C7-N8-N9-O10 -28°; C2 on C3 axial; N8 on C7 equatorial | 0.59
3: O1-C2-C3-C4 126°; C6-C7-N8-N9 50°; C7-N8-N9-O10 29°; C2 on C3 axial; N8 on C7 equatorial | 0.87
4: O1-C2-C3-C4 122°; C6-C7-N8-N9 -153°; C7-N8-N9-O10 -25°; C2 on C3 axial; N8 on C7 equatorial | 0.91
5: O1-C2-C3-C4 -4°; C6-C7-N8-N9 50°; C7-N8-N9-O10 30°; C2 on C3 axial; N8 on C7 equatorial | 1.72